Computed geometry (isolated molecules, Å, at the energy minimum):

CN[C@@]1(N)[C@@H]2[C@H]1C[C@](C)(C(C)(C)CBr)[C@@H]2C(C)(C)C, C16H31BrN2

Rotational constants (GHz): 0.522, 0.178, 0.162

50
CN[C@@]1(N)[C@@H]2[C@H]1C[C@](C)(C(C)(C)CBr)[C@@H]2C(C)(C)C
C 3.072 -1.965 1.022
N 2.039 -1.042 1.474
C 0.780 -1.694 1.717
N 0.762 -2.527 2.890
C -0.573 -1.075 1.448
C -0.069 -2.229 0.598
C 0.207 -1.655 -0.773
C -0.722 -0.426 -0.929
C -2.113 -1.021 -1.237
C -0.250 0.463 -2.137
C 0.080 -0.423 -3.351
C 1.024 1.252 -1.834
C -1.415 1.373 -2.546
Br -0.927 2.825 -3.760
C -0.912 0.143 0.578
C -0.529 1.517 1.245
C -1.173 2.704 0.521
C -1.193 1.474 2.635
C 0.947 1.823 1.510
H 2.764 -2.582 0.168
H 3.346 -2.633 1.837
H 3.960 -1.400 0.748
H 1.933 -0.284 0.818
H 1.325 -3.355 2.747
H 1.162 -2.018 3.669
H -1.273 -1.309 2.236
H -0.503 -3.214 0.693
H 1.256 -1.375 -0.881
H -0.001 -2.388 -1.551
H -2.892 -0.260 -1.243
H -2.130 -1.543 -2.193
H -2.370 -1.744 -0.463
H 0.237 0.217 -4.220
H 0.995 -0.989 -3.189
H -0.719 -1.122 -3.591
H 1.461 1.615 -2.763
H 0.849 2.113 -1.201
H 1.763 0.609 -1.354
H -2.167 0.816 -3.094
H -1.880 1.868 -1.704
H -2.001 0.211 0.658
H -0.701 2.948 -0.426
H -2.235 2.523 0.342
H -1.097 3.591 1.152
H -0.760 0.696 3.260
H -1.045 2.431 3.138
H -2.267 1.297 2.556
H 1.373 1.123 2.224
H 1.020 2.821 1.945
H 1.563 1.820 0.615

CN[C@@]1(N)[C@@H]2[C@H]1C[C@](C)(C(C)(C)CBr)[C@H]2C(C)(C)C, C16H31BrN2

Rotational constants (GHz): 0.353, 0.268, 0.250

50
CN[C@@]1(N)[C@@H]2[C@H]1C[C@](C)(C(C)(C)CBr)[C@H]2C(C)(C)C
C 1.769 2.003 2.250
N 1.739 1.992 0.793
C 2.435 0.879 0.211
N 3.844 0.698 0.463
C 1.693 -0.420 0.062
C 2.009 0.415 -1.153
C 0.700 0.940 -1.686
C -0.447 0.063 -1.086
C -0.661 -1.086 -2.074
C -1.744 0.958 -0.974
C -3.055 0.194 -0.790
C -1.924 1.755 -2.288
C -1.607 2.056 0.094
Br -2.157 1.613 1.928
C 0.180 -0.486 0.270
C -0.170 -1.883 0.896
C 0.369 -3.102 0.133
C 0.472 -1.881 2.293
C -1.663 -2.118 1.119
H 1.183 2.842 2.618
H 1.306 1.087 2.617
H 2.777 2.072 2.675
H 2.127 2.857 0.433
H 4.028 0.587 1.452
H 4.375 1.496 0.137
H 2.294 -1.292 0.260
H 2.796 0.118 -1.830
H 0.676 0.889 -2.775
H 0.582 1.985 -1.411
H 0.284 -1.606 -2.235
H -1.390 -1.813 -1.724
H -0.996 -0.714 -3.042
H -3.095 -0.360 0.138
H -3.220 -0.493 -1.620
H -3.882 0.905 -0.780
H -1.932 1.094 -3.153
H -1.149 2.502 -2.440
H -2.884 2.272 -2.263
H -0.580 2.391 0.207
H -2.256 2.892 -0.148
H -0.089 0.233 1.043
H 1.422 -3.014 -0.128
H 0.266 -3.983 0.770
H -0.187 -3.298 -0.779
H 0.259 -2.823 2.801
H 0.061 -1.072 2.900
H 1.554 -1.761 2.251
H -1.794 -3.046 1.680
H -2.109 -1.312 1.699
H -2.209 -2.225 0.185

CC(C)(C)[C@@H]1C[C@@H](S(C)(=O)=O)C(=O)O1, C9H16O4S

Rotational constants (GHz): 1.201, 0.404, 0.356

30
CC(C)(C)[C@@H]1C[C@@H](S(C)(=O)=O)C(=O)O1
C -1.641 2.465 0.660
C -0.223 1.935 0.446
C 0.370 2.580 -0.805
C 0.634 2.265 1.666
C -0.290 0.415 0.324
C 1.039 -0.323 0.135
C 0.661 -1.495 -0.764
S 0.353 -2.947 0.243
C -0.142 -4.179 -0.914
O 1.609 -3.332 0.815
O -0.756 -2.636 1.098
C -0.621 -1.035 -1.444
O -1.154 -1.549 -2.387
O -1.087 0.061 -0.836
H -1.618 3.546 0.798
H -2.275 2.240 -0.196
H -2.093 2.020 1.547
H 1.411 2.295 -0.963
H -0.202 2.313 -1.692
H 0.344 3.664 -0.700
H 0.651 3.343 1.827
H 1.664 1.931 1.538
H 0.233 1.797 2.567
H -0.815 0.009 1.190
H 1.766 0.302 -0.379
H 1.469 -0.641 1.082
H 1.410 -1.773 -1.501
H -0.372 -5.058 -0.315
H 0.688 -4.382 -1.585
H -1.015 -3.831 -1.458

CC(C)(C)[C@@H]1C[C@H](S(C)(=O)=O)C(=O)O1, C9H16O4S

Rotational constants (GHz): 1.215, 0.397, 0.350

30
CC(C)(C)[C@@H]1C[C@H](S(C)(=O)=O)C(=O)O1
C -1.288 0.605 2.574
C -0.007 0.908 1.799
C 0.522 2.283 2.206
C 1.054 -0.149 2.098
C -0.359 0.944 0.313
C -0.980 -0.324 -0.275
C -0.434 -0.342 -1.697
S -0.114 -2.031 -2.200
C 0.524 -1.902 -3.834
O -1.392 -2.678 -2.252
O 0.910 -2.542 -1.337
C 0.828 0.508 -1.621
O 1.686 0.611 -2.450
O 0.843 1.178 -0.460
H -1.670 -0.391 2.348
H -1.091 0.651 3.644
H -2.069 1.333 2.346
H 1.426 2.533 1.653
H 0.757 2.292 3.271
H -0.222 3.059 2.018
H 0.720 -1.156 1.850
H 1.971 0.051 1.545
H 1.288 -0.132 3.162
H -1.013 1.802 0.131
H -0.628 -1.204 0.262
H -2.065 -0.307 -0.240
H -1.117 0.090 -2.429
H 0.746 -2.923 -4.136
H -0.242 -1.476 -4.476
H 1.418 -1.288 -3.814